Reaction enthalpies from bond strengths, calculated (gas phase, 298.15 K, bond dissociation enthalpies in kcal/mol, ±0.5 kcal/mol)

CC(C)C(F)(F)F + BrBr → CC(C)(Br)C(F)(F)F + Br: ΔH -9.2 kcal/mol
  broken: C-H in CC(C)C(F)(F)F 99.2, Br-Br in BrBr 46.0
  formed: C-Br in CC(C)(Br)C(F)(F)F 67.2, H-Br in Br 87.2

CC(C)CC(C)Br + Br → CC(C)CC(Br)CBr + [H][H]: ΔH 14.0 kcal/mol
  broken: C-H in CC(C)CC(C)Br 99.8, Br-H in Br 87.2
  formed: C-Br in CC(C)CC(Br)CBr 68.9, H-H in [H][H] 104.1